Computed geometry (gas phase, Å, at the energy minimum):

17
C5H10O2
C -0.977 0.782 -0.304
H 1.722 -1.169 -0.854
H 1.007 1.209 -1.017
C 0.244 0.443 -1.157
H 0.004 0.386 -2.218
H -2.345 0.305 -1.612
C 0.715 -0.877 -0.554
H 0.027 -1.677 -0.830
H 0.521 -1.538 1.526
O -2.120 0.031 -0.721
C 0.613 -0.617 0.948
H -0.366 1.109 1.769
H -1.467 -0.248 1.515
O 1.735 0.134 1.418
H -1.215 1.847 -0.318
H 2.519 -0.408 1.309
C -0.616 0.288 1.100
SMILES: O[C@@H]1CC[C@@H](O)C1

29
C8H8B2BrF3N2O5
B 2.064 0.770 -0.627
B 3.223 1.668 -2.638
O 2.263 0.954 -1.952
O 3.125 -0.758 1.520
N -4.273 -0.721 0.293
C -1.098 -0.090 1.488
F -3.559 -0.568 3.049
H -4.177 0.288 0.332
H -4.395 -2.191 2.262
H 3.414 0.303 -4.009
C -1.350 -0.995 -0.717
F -2.457 -2.415 2.744
C -3.447 -1.667 2.227
H 4.246 3.300 -2.750
C -0.120 -0.474 -1.078
C 0.678 0.225 -0.164
H 3.904 1.029 2.078
H -1.453 0.101 2.488
H 0.244 -0.630 -2.083
O 3.748 1.174 -3.793
O 3.098 1.094 0.235
C 3.377 0.398 1.360
N -3.143 -1.334 0.891
F 0.829 1.088 2.024
Br -2.294 -2.015 -1.995
C -1.869 -0.803 0.570
C 0.140 0.388 1.106
O 3.593 2.889 -2.183
H -4.309 -1.009 -0.676
SMILES: NN(c1cc(F)c(B(OC=O)OB(O)O)cc1Br)C(F)F